Torsional profiles, calculated (gas phase, the rest relaxed at each angle, atoms numbered as in the SMILES, hydrogens last, machine-learned potential, ±0.4 kJ/mol)

CC(=O)N/C(C)=C/C#N

C1-C2-N4-C5 angle (degrees): torsional energy (kJ/mol)
-120: 27
-60: 28
0: 15
60: 28
120: 27
180: 0

C[S@@](=O)c1ncccn1

C1-S2-C4-N5 angle (degrees): torsional energy (kJ/mol)
-120: 0
-60: 4
0: 6
60: 0
120: 4
180: 6

C=CCc1nccc(F)n1

C2-C3-C4-N5 angle (degrees): torsional energy (kJ/mol)
-120: 0
-60: 1
0: 3
60: 1
120: 0
180: 4

FC(F)(F)CCl

F1-C2-C5-Cl6 angle (degrees): torsional energy (kJ/mol)
-120: 17
-60: 0
0: 17
60: 0
120: 17
180: 0